# Proton affinities (calculated, gas phase, 298.15 K, ±2 kJ/mol)

## Nc1ccccc1-c1ccccc1

ion formed: atom, proton affinity (kJ/mol)
- [NH3+]c1ccccc1-c1ccccc1: N, 904

## CN(C)CNC(=O)C(N)Cl

- C[NH+](C)CNC(=O)C(N)Cl: N, 959
- CN(C)CNC(=[OH+])C(N)Cl: O, 895
- CN(C)CNC(=O)C([NH3+])Cl: N, 893

## CC(=O)CC(O)c1ccc(N)cc1

- CC(=[OH+])CC(O)c1ccc(N)cc1: O, 896
- CC(=O)CC(O)c1ccc([NH3+])cc1: N, 890

## O=[N+]([O-])c1ccc(Cc2ccccc2)cn1

- O=[N+]([O-])c1ccc(Cc2ccccc2)c[nH+]1: N, 901

## NNc1ccc(Cl)cc1

- N[NH2+]c1ccc(Cl)cc1: N, 875
- [NH3+]Nc1ccc(Cl)cc1: N, 863

## C=Cc1ccc2nc(CO)[nH]c2c1

- C=Cc1ccc2[nH+]c(CO)[nH]c2c1: N, 970

## CC(C)CS(=O)(=O)NCN(C)C

- CC(C)CS(=O)(=O)NC[NH+](C)C: N, 964

## CSc1ccc2cccc(CN)c2c1

- CSc1ccc2cccc(C[NH3+])c2c1: N, 936
- C[SH+]c1ccc2cccc(CN)c2c1: S, 865